# Bond dissociation enthalpies (computed, isolated molecules, 298.15 K, from a machine-learned potential, ±2 kJ/mol)

## COc1cccnn1

bond: radicals formed; bond dissociation enthalpy (kJ/mol)
C-H: COc1[c]ccnn1 + hydrogen atom ([H]); 471.5
C-H: COc1c[c]cnn1 + hydrogen atom ([H]); 467.2
C-H: COc1cc[c]nn1 + hydrogen atom ([H]); 457.9
C-O: methoxy radical (C[O]) + [c]1cccnn1; 440.5
C-H: [CH2]Oc1cccnn1 + hydrogen atom ([H]); 414.6
C-O: methyl radical ([CH3]) + [O]c1cccnn1; 321.7

## CC(=O)CNC(=O)Nc1ccc(C(F)(F)F)cc1

C-F: CC(=O)CNC(=O)Nc1ccc([C](F)F)cc1 + fluorine atom ([F]); 501.1
C-H: CC(=O)CNC(=O)Nc1c[c]c(C(F)(F)F)cc1 + hydrogen atom ([H]); 477.6
C-H: CC(=O)CNC(=O)Nc1[c]cc(C(F)(F)F)cc1 + hydrogen atom ([H]); 471.9
C-C: CC(=O)CNC(=O)Nc1cc[c]cc1 + F[C](F)F; 470.2
C-N: CC(=O)CNC([NH])=O + FC(F)(F)c1cc[c]cc1; 446.4
N-H: CC(=O)C[N]C(=O)Nc1ccc(C(F)(F)F)cc1 + hydrogen atom ([H]); 433.8
C-H: [CH2]C(=O)CNC(=O)Nc1ccc(C(F)(F)F)cc1 + hydrogen atom ([H]); 403.1
C-N: CC(=O)C[NH] + O=[C]Nc1ccc(C(F)(F)F)cc1; 401.4
N-H: CC(=O)CNC(=O)[N]c1ccc(C(F)(F)F)cc1 + hydrogen atom ([H]); 393.2
C-C: methyl radical ([CH3]) + O=[C]CNC(=O)Nc1ccc(C(F)(F)F)cc1; 366.0
C-N: [CH2]C(C)=O + [NH]C(=O)Nc1ccc(C(F)(F)F)cc1; 361.7
C-N: CC(=O)CN[C]=O + [NH]c1ccc(C(F)(F)F)cc1; 348.7
C-H: CC(=O)[CH]NC(=O)Nc1ccc(C(F)(F)F)cc1 + hydrogen atom ([H]); 338.6
C-C: acetyl radical (C[C]=O) + [CH2]NC(=O)Nc1ccc(C(F)(F)F)cc1; 332.0

## CC(=O)Oc1ccc(Br)o1

C-H: CC(=O)Oc1[c]cc(Br)o1 + hydrogen atom ([H]); 506.4
C-H: CC(=O)Oc1c[c]c(Br)o1 + hydrogen atom ([H]); 506.1
C-O: CC([O])=O + Brc1cc[c]o1; 444.2
C-H: [CH2]C(=O)Oc1ccc(Br)o1 + hydrogen atom ([H]); 410.2
C-C: methyl radical ([CH3]) + O=[C]Oc1ccc(Br)o1; 402.2
C-Br: CC(=O)Oc1cc[c]o1 + bromine atom ([Br]); 361.3
C-O: acetyl radical (C[C]=O) + [O]c1ccc(Br)o1; 225.3

## C[Si](C)(C)C=C=Cc1ccncc1

C-H: C[Si](C)(C)C=C=Cc1[c]cncc1 + hydrogen atom ([H]); 474.4
C-H: C[Si](C)(C)C=C=Cc1c[c]ncc1 + hydrogen atom ([H]); 448.3
C-H: [CH2][Si](C)(C)C=C=Cc1ccncc1 + hydrogen atom ([H]); 423.9
C-C: [CH]=C=C[Si](C)(C)C + [c]1ccncc1; 405.4
C-Si: methyl radical ([CH3]) + C[Si](C)C=C=Cc1ccncc1; 382.9
C-H: C[Si](C)(C)C=C=[C]c1ccncc1 + hydrogen atom ([H]); 370.7
C-Si: C[Si](C)C + [CH]=C=Cc1ccncc1; 335.2
C-H: C[Si](C)(C)[C]=C=Cc1ccncc1 + hydrogen atom ([H]); 327.8

## CC(=O)Nc1ccno1

C-H: CC(=O)Nc1[c]cno1 + hydrogen atom ([H]); 514.1
C-N: CC([NH])=O + [c]1ccno1; 492.4
C-H: CC(=O)Nc1c[c]no1 + hydrogen atom ([H]); 487.1
C-H: [CH2]C(=O)Nc1ccno1 + hydrogen atom ([H]); 409.8
N-H: CC(=O)[N]c1ccno1 + hydrogen atom ([H]); 394.5
C-C: methyl radical ([CH3]) + O=[C]Nc1ccno1; 377.9
C-N: acetyl radical (C[C]=O) + [NH]c1ccno1; 329.0

## COCc1ccc(F)s1

C-F: COCc1cc[c]s1 + fluorine atom ([F]); 519.0
C-H: COCc1c[c]c(F)s1 + hydrogen atom ([H]); 492.5
C-H: COCc1[c]cc(F)s1 + hydrogen atom ([H]); 482.7
C-C: [CH2]OC + Fc1cc[c]s1; 437.9
C-H: [CH2]OCc1ccc(F)s1 + hydrogen atom ([H]); 405.2
C-O: methyl radical ([CH3]) + [O]Cc1ccc(F)s1; 356.3
C-H: CO[CH]c1ccc(F)s1 + hydrogen atom ([H]); 348.7
C-O: methoxy radical (C[O]) + [CH2]c1ccc(F)s1; 293.6